## Proton affinities of Sc1cccc2ccc(-c3ccccc3)cc12, calculated (isolated molecules, 298.15 K, from a machine-learned potential, ±0.6 kcal/mol)

ion formed	atom	proton affinity (kcal/mol)
[SH2+]c1cccc2ccc(-c3ccccc3)cc12	S	194.9